Calculated bond dissociation enthalpy by substituent (isolated molecules, 298.15 K, machine-learned potential, ±0.5 kcal/mol)

substituent: molecule | product | bond dissociation enthalpy (kcal/mol)
chloro: NCC(O)CCl | NC[CH]CCl + [OH] | 96.7
mercapto: NCC(O)CS | NC[CH]CS + [OH] | 96.7
trifluoromethyl: NCC(O)CC(F)(F)F | NC[CH]CC(F)(F)F + [OH] | 97.6
4-nitrophenyl: NCC(O)Cc1ccc([N+](=O)[O-])cc1 | NC[CH]Cc1ccc([N+](=O)[O-])cc1 + [OH] | 98.0
H: CC(O)CN | C[CH]CN + [OH] | 98.8
methyl: CCC(O)CN | CC[CH]CN + [OH] | 98.8
propargyl: C#CCCC(O)CN | C#CCC[CH]CN + [OH] | 98.8
cyclopropyl: NCC(O)CC1CC1 | NC[CH]CC1CC1 + [OH] | 99.0
dimethylamino: CN(C)CC(O)CN | CN(C)C[CH]CN + [OH] | 99.2
methoxy: COCC(O)CN | COC[CH]CN + [OH] | 99.2
ethynyl: C#CCC(O)CN | C#CC[CH]CN + [OH] | 99.6
amino: NCC(O)CN | NC[CH]CN + [OH] | 99.6

dihydroxyboryl: OB(O)C(c1ccccc1)c1ccncc1 | OB(O)[C](c1ccccc1)c1ccncc1 + [H] | 81.7
2-oxopropyl: CC(=O)CC(c1ccccc1)c1ccncc1 | CC(=O)C[C](c1ccccc1)c1ccncc1 + [H] | 83.3
H: c1ccc(Cc2ccncc2)cc1 | [CH](c1ccccc1)c1ccncc1 + [H] | 83.4
propargyl: C#CCC(c1ccccc1)c1ccncc1 | C#CC[C](c1ccccc1)c1ccncc1 + [H] | 84.8
aminomethyl: NCC(c1ccccc1)c1ccncc1 | NC[C](c1ccccc1)c1ccncc1 + [H] | 84.9
fluoromethyl: FCC(c1ccccc1)c1ccncc1 | FC[C](c1ccccc1)c1ccncc1 + [H] | 85.1

formyl: O=CC(O)(O)CCC(=O)O | [O]C(O)(C=O)CCC(=O)O + [H] | 104.4
H: O=C(O)CCC(O)O | [O]C(O)CCC(=O)O + [H] | 106.3
ethyl: CCC(O)(O)CCC(=O)O | CCC([O])(O)CCC(=O)O + [H] | 108.4
cyclobutyl: O=C(O)CCC(O)(O)C1CCC1 | [O]C(O)(CCC(=O)O)C1CCC1 + [H] | 108.5
4-nitrophenyl: O=C(O)CCC(O)(O)c1ccc([N+](=O)[O-])cc1 | [O]C(O)(CCC(=O)O)c1ccc([N+](=O)[O-])cc1 + [H] | 109.1
4-pyridyl: O=C(O)CCC(O)(O)c1ccncc1 | [O]C(O)(CCC(=O)O)c1ccncc1 + [H] | 109.5